Acidities (calculated, isolated molecules, 298.15 K, machine-learned potential, ±0.4 kcal/mol)

**CC(F)C#N**

| ion formed | atom | deprotonation enthalpy (kcal/mol) |
| --- | --- | --- |
| C[C-](F)C#N | C | 373.2 |

**C=CC(=C)OC(C)=O**

| ion formed | atom | deprotonation enthalpy (kcal/mol) |
| --- | --- | --- |
| C=CC(=C)OC([CH2-])=O | C | 363.4 |

**C=CC(Br)CO**

| ion formed | atom | deprotonation enthalpy (kcal/mol) |
| --- | --- | --- |
| C=CC(Br)C[O-] | O | 364.0 |

**NC(=O)CO[SiH2]O**

| ion formed | atom | deprotonation enthalpy (kcal/mol) |
| --- | --- | --- |
| NC(=O)CO[SiH2][O-] | O | 337.1 |
| [NH-]C(=O)CO[SiH2]O | N | 342.6 |
| NC(=O)[CH-]O[SiH2]O | C | 359.1 |

**COC1CCNC1**

| ion formed | atom | deprotonation enthalpy (kcal/mol) |
| --- | --- | --- |
| COC1CC[N-]C1 | N | 388.7 |